Conformers, calculated (isolated molecules, atoms numbered as in the SMILES, hydrogens last, from a machine-learned potential, ±0.4 kJ/mol)

Cc1ccc([C@@H]2[C@H]3[C@@H](CF)[C@@H]23)cc1

conformer  shape                                energy above the lowest (kJ/mol)
1          C4-C5-C6-C7 37°; C7-C8-C9-F10 153°   0.00
2          C4-C5-C6-C7 123°; C7-C8-C9-F10 -80°  7.84

ClC[C@@H]1[C@@H]2[C@@H](Oc3ccccc3)[C@H]12

conformer  shape                                                   energy above the lowest (kJ/mol)
1          Cl1-C2-C3-C4 155°; C4-C5-O6-C7 160°; C5-O6-C7-C8 170°   0.00
2          Cl1-C2-C3-C4 156°; C4-C5-O6-C7 -91°; C5-O6-C7-C8 -168°  0.72

FC(F)[C@@H]1[C@H]2[C@H](Oc3ccccc3)[C@@H]12

conformer  shape                                                   energy above the lowest (kJ/mol)
1          F1-C2-C4-C5 155°; C5-C6-O7-C8 -159°; C6-O7-C8-C9 -170°  0.00
2          F1-C2-C4-C5 -86°; C5-C6-O7-C8 89°; C6-O7-C8-C9 172°     1.44
3          F1-C2-C4-C5 37°; C5-C6-O7-C8 89°; C6-O7-C8-C9 -8°       1.71

FC[C@@H]1[C@@H]2[C@H](CCl)[C@H]12

conformer  shape                                 energy above the lowest (kJ/mol)
1          F1-C2-C3-C4 -49°; C4-C5-C6-Cl7 -135°  0.00
2          F1-C2-C3-C4 -113°; C4-C5-C6-Cl7 63°   3.13
3          F1-C2-C3-C4 -51°; C4-C5-C6-Cl7 103°   5.16

16
FC[C@@H]1[C@@H]2[C@H](CCl)[C@H]12 conformer 1, 0.00 kJ/mol
F -2.2179 -1.0874 0.0353
C -1.0898 -1.1920 -0.7725
C 0.1645 -1.2894 0.0627
C 0.5208 -0.3872 1.2040
C 0.7355 0.9127 0.5058
C -0.4029 1.7295 -0.0557
Cl -0.0288 2.3373 -1.6972
C 1.3051 -0.3388 -0.0801
H -1.2051 -2.0958 -1.3693
H -1.0733 -0.3358 -1.4417
H 0.4689 -2.3154 0.2445
H 0.8741 -0.6912 2.1728
H 1.4997 1.5389 0.9566
H -1.3315 1.1768 -0.1171
H -0.5659 2.6061 0.5648
H 2.3467 -0.5684 -0.2131

16
FC[C@@H]1[C@@H]2[C@H](CCl)[C@H]12 conformer 2, 3.13 kJ/mol
F -1.5385 -2.0266 -1.6521
C -1.2859 -1.1048 -0.6424
C -0.3575 -0.0509 -1.2057
C 1.0505 0.1645 -0.7820
C 0.8787 0.7844 0.5636
C 0.3107 0.1075 1.7850
Cl 1.3223 -1.2726 2.3017
C 0.0155 1.2498 -0.5637
H -2.2448 -0.6774 -0.3478
H -0.8476 -1.6579 0.1839
H -0.5181 0.0349 -2.2772
H 1.9248 0.2341 -1.4038
H 1.6894 1.4612 0.8165
H 0.2876 0.8041 2.6184
H -0.6913 -0.2721 1.6292
H 0.0042 2.2218 -1.0237

16
FC[C@@H]1[C@@H]2[C@H](CCl)[C@H]12 conformer 3, 5.16 kJ/mol
F -0.8335 -2.3513 -0.2898
C -1.4513 -1.1278 -0.0693
C -0.8903 -0.0651 -0.9810
C 0.5601 0.2527 -1.1625
C 0.9315 0.8057 0.1637
C 1.0702 -0.0235 1.4213
Cl 2.8092 -0.2713 1.7704
C -0.3578 1.2346 -0.4727
H -2.5144 -1.2606 -0.2681
H -1.3271 -0.8750 0.9801
H -1.4444 0.0205 -1.9108
H 1.0603 0.3936 -2.1037
H 1.6952 1.5770 0.1221
H 0.6512 0.4828 2.2868
H 0.6506 -1.0163 1.3241
H -0.6096 2.2241 -0.8106